Calculated positions (pm), relaxed molecules. Atoms in the order of the SMILES, hydrogens last

26
C11H11NO2S
C -236.5 135.8 -387.8
S -296.6 54.9 -242.8
O -343.9 155.6 -152.5
O -383.0 -51.3 -285.2
C -152.9 -18.4 -174.4
C -106.1 24.9 -56.9
C 7.8 -30.1 16.9
C 82.2 -139.8 -28.3
C 188.9 -186.9 46.1
C 223.4 -126.1 166.8
C 150.6 -17.4 213.1
C 182.2 52.4 343.7
C 303.4 2.8 408.5
N 399.2 -38.0 458.5
C 43.3 29.7 137.7
H -168.4 215.3 -358.6
H -187.5 62.7 -451.6
H -324.1 176.6 -437.8
H -112.9 -101.5 -230.7
H -158.1 108.2 -11.0
H 56.5 -188.3 -121.5
H 246.1 -271.5 10.8
H 307.2 -163.6 224.1
H 99.2 40.4 413.5
H 194.3 159.4 326.8
H -14.2 114.5 173.2

Bonds of each atom but hydrogen, with their lengths:
C1: S2 176.6, H16 108.7, H17 108.7, H18 108.8
S2: C1 176.6, O3 143.3, O4 143.3, C5 175.2
O3: S2 143.3
O4: S2 143.3
C5: S2 175.2, C6 133.7, H19 108.1
C6: C5 133.7, C7 146.4, H20 108.4
C7: C6 146.4, C8 140.0, C15 139.4
C8: C7 140.0, C9 138.3, H21 108.2
C9: C8 138.3, C10 139.5, H22 108.1
C10: C9 139.5, C11 138.8, H23 108.2
C11: C10 138.8, C12 151.4, C15 139.3
C12: C11 151.4, C13 146.1, H24 109.1, H25 109.0
C13: C12 146.1, N14 115.5
N14: C13 115.5
C15: C7 139.4, C11 139.3, H26 108.4

Double bonds: S2=O3, S2=O4, C5=C6
Triple bond: C13#N14
Aromatic bonds: C7:C8, C7:C15, C8:C9, C9:C10, C10:C11, C11:C15

C5=C6 E: S2 and C7 on opposite sides

SMILES: CS(=O)(=O)/C=C/c1cccc(CC#N)c1

---

18
C5H10BrNSi
C -18.7 194.2 -71.1
C 10.2 82.4 -137.5
C 27.1 -53.1 -74.8
Si 206.6 -112.3 -87.8
N -12.5 -62.0 64.9
C -146.3 -53.3 96.7
C -198.1 -8.8 211.4
Br -87.5 61.7 347.0
H -27.0 288.7 -122.9
H -35.9 194.4 35.7
H 26.0 86.5 -244.9
H -33.0 -125.6 -130.8
H 285.6 -37.0 11.6
H 258.1 -84.9 -223.4
H 214.5 -256.7 -59.5
H 47.6 -12.7 129.5
H -214.1 -90.8 20.9
H -303.0 -10.6 234.5

Bonds of each atom but hydrogen, with their lengths:
C1: C2 133.2, H9 108.1, H10 108.2
C2: C1 133.2, C3 150.3, H11 108.6
C3: C2 150.3, Si4 189.5, N5 145.5, H12 109.6
Si4: C3 189.5, H13 147.6, H14 147.6, H15 147.4
N5: C3 145.5, C6 137.8, H16 101.1
C6: N5 137.8, C7 133.5, H17 108.4
C7: C6 133.5, Br8 188.7, H18 107.4
Br8: C7 188.7

Double bonds: C1=C2, C6=C7

C3 [C@@H]: H12, Si4, N5 clockwise seen from C2
C6=C7 Z: N5 and Br8 on the same side

SMILES: C=C[C@@H]([SiH3])N/C=C\Br

---

23
C7H15N
C -78.1 -212.4 -83.3
C 34.0 -125.8 -30.4
C 102.5 -169.2 101.3
C 110.9 -20.6 141.9
C 1.2 9.0 37.8
N 16.3 129.9 -39.9
C -80.5 134.1 -148.0
C 1.6 246.4 45.4
H -153.3 -228.6 -5.8
H -127.8 -167.3 -169.1
H -40.5 -310.1 -114.0
H 109.6 -107.2 -107.0
H 32.8 -224.2 164.6
H 195.4 -225.1 94.0
H 204.8 24.3 109.8
H 91.3 5.4 245.7
H -98.8 3.3 84.6
H -65.5 49.3 -214.4
H -66.9 225.6 -205.5
H -184.3 131.5 -111.1
H 75.2 242.7 125.5
H -98.7 252.7 90.6
H 18.8 336.8 -12.9

Bonds of each atom but hydrogen, with their lengths:
C1: C2 151.2, H9 109.2, H10 108.9, H11 109.1
C2: C1 151.2, C3 154.7, C5 154.6, H12 109.2
C3: C2 154.7, C4 154.3, H13 109.0, H14 108.7
C4: C3 154.3, C5 154.1, H15 108.9, H16 108.8
C5: C2 154.6, C4 154.1, N6 144.5, H17 110.6
N6: C5 144.5, C7 145.2, C8 145.1
C7: N6 145.2, H18 108.7, H19 108.9, H20 110.2
C8: N6 145.1, H21 108.8, H22 110.2, H23 108.9

SMILES: C[C@@H]1CC[C@H]1N(C)C

---

23
C9H10O4
O 70.5 73.6 -222.9
C 77.5 104.0 -106.7
C 201.2 94.4 -21.5
C 191.8 -21.8 71.8
C 89.1 -89.5 129.2
C 149.2 -191.5 210.0
C 282.9 -177.6 195.3
O 311.2 -74.4 110.9
O -26.5 149.6 -34.8
C -152.9 149.5 -102.9
C -209.1 11.1 -109.1
C -352.0 -11.0 -88.3
O -258.0 -39.8 15.3
H 213.9 187.3 34.4
H 286.5 80.7 -87.5
H -15.8 -69.2 116.7
H 98.9 -265.0 270.3
H 367.8 -230.0 235.1
H -217.0 213.4 -42.8
H -140.5 190.7 -202.9
H -153.0 -60.6 -167.6
H -399.1 -97.5 -132.9
H -416.4 73.8 -68.9

Bonds of each atom but hydrogen, with their lengths:
O1: C2 120.3
C2: O1 120.3, C3 150.5, O9 134.4
C3: C2 150.5, C4 149.3, H14 109.2, H15 108.7
C4: C3 149.3, C5 135.7, O8 136.2
C5: C4 135.7, C6 143.3, H16 107.6
C6: C5 143.3, C7 135.2, H17 107.6
C7: C6 135.2, O8 136.3, H18 107.4
O8: C4 136.2, C7 136.3
O9: C2 134.4, C10 143.6
C10: O9 143.6, C11 149.5, H19 108.6, H20 108.9
C11: C10 149.5, C12 146.1, O13 143.0, H21 108.2
C12: C11 146.1, O13 142.8, H22 108.1, H23 108.2
O13: C11 143.0, C12 142.8

Double bond: O1=C2
Aromatic bonds: C4:C5, C4:O8, C5:C6, C6:C7, C7:O8

SMILES: O=C(Cc1ccco1)OC[C@@H]1CO1